Geometry (computed, isolated molecules, Å, at the energy minimum)

20
C7H10N2O
C 0.0136 0.0379 0.0403
C 0.3438 -1.3101 0.2037
H 0.1228 2.6103 0.6397
O -0.4013 0.6793 1.1499
H 1.1865 -1.8415 -3.0278
H -1.5319 2.1581 0.2554
H 0.2624 -1.7656 1.1801
H 1.1297 -3.8676 -1.6626
H -0.3957 2.4253 3.0909
N 1.1700 -3.3401 -0.8084
C -0.7452 2.0608 1.0024
H 0.8084 -3.8454 -0.0186
C 0.7735 -2.0186 -0.9057
C 0.4975 -0.0082 -2.1677
N 0.0785 0.6980 -1.1033
H -1.4592 3.5982 2.3057
C -1.1920 2.5439 2.3589
H 0.5471 0.5390 -3.1001
H -2.0604 1.9835 2.6997
C 0.8517 -1.3373 -2.1326
SMILES: CCOc1cc(N)ccn1

17
C5H8Cl2OS
O -1.0078 1.8524 0.6481
H -1.6304 -0.3057 1.2253
H 0.4342 0.2645 -1.9291
H -1.9123 -1.0683 -0.3439
C 1.1840 -0.0725 0.0695
H 1.3054 0.5083 0.9833
Cl 1.2370 2.3500 -1.2621
C -1.2150 -0.4675 0.2314
H 2.1467 -0.4568 -0.2552
Cl 0.2956 -2.3731 -1.0325
C -0.9514 0.9068 -0.3995
H 1.5084 -2.5538 1.6674
S 0.3059 -2.0173 1.9071
H -1.6713 1.1541 -1.1817
C 0.1562 -1.1758 0.3238
C 0.4662 0.7721 -0.9684
H -0.6515 2.6827 0.3164
SMILES: O[C@@H]1C[C@@](S)(Cl)C[C@@H]1Cl

17
C5H8Cl2OS
H -0.6529 -0.7549 3.0921
C 0.5645 -0.9938 -0.4855
H 1.6453 0.5986 0.4476
C -1.1074 0.7149 -0.2789
H 1.2132 0.4830 -2.4693
H -0.8783 -0.5512 -2.0602
H -2.1338 0.3525 -0.2536
Cl -0.1372 2.0119 1.9731
Cl 1.9752 -1.6253 -1.3691
O 0.5429 0.9476 -1.9580
C -0.4065 0.4787 1.0843
H -1.1236 1.7737 -0.5204
H 1.3466 -0.7611 1.5536
C 0.9350 -0.1744 0.7369
S -1.4769 -0.6226 2.0455
H -0.0388 -1.8561 -0.2111
C -0.2672 -0.0214 -1.3272
SMILES: O[C@@H]1C[C@](S)(Cl)C[C@@H]1Cl

17
C5H8Cl2OS
H 1.3160 0.6339 -1.1559
Cl -1.3421 -1.8689 -1.1508
H 0.6534 -1.5320 0.8964
C 0.8533 -0.3171 -0.8889
H 0.5631 1.4847 1.1089
Cl 2.6543 -0.3634 1.2090
H 0.4238 0.3540 3.0768
H -0.5897 0.0178 -3.3948
H -1.9525 -0.1019 0.7109
H -1.5387 1.4825 0.0595
C 0.0582 0.5163 1.1861
C 0.9895 -0.5395 0.6046
C -0.6678 -0.1922 -1.0508
O -0.3479 0.2730 2.5099
C -1.1582 0.4813 0.2538
H 1.2782 -1.1069 -1.5016
S -1.1927 0.7784 -2.4730
SMILES: O[C@@H]1C[C@](S)(Cl)C[C@H]1Cl